**Reaction thermochemistry (computed, isolated molecules, 298.15 K, ±3 kJ/mol)**

reaction	heat of reaction (kJ/mol)
CSC1CC(N(C)C)OC1=O + ClCl → CSC1(Cl)CC(N(C)C)OC1=O + Cl	-117
CSC1CC(N)OC1=O + OO → CS(=O)C1CC(N)OC1=O + O	-216
CSC1CC(NC(C)=O)C(=O)O1 + ClCl → CSC1CC(Cl)(NC(C)=O)C(=O)O1 + Cl	-119
CSC1CC(O)C(=O)O1 → CSC1CC(=O)C(=O)O1 + [H][H]	98
CSC1CC(OC(C)=O)OC1=O + ClCl → CC(=O)OC1CC(SCCl)C(=O)O1 + Cl	-115
CSC1CC(S(C)(=O)=O)C(=O)O1 + ClCl → CSC1CC(S(=O)(=O)CCl)C(=O)O1 + Cl	-94